Geometry (calculated, gas phase, Å, at the energy minimum)

CS/C=C(\C)C(C)C, C7H14S

Rotational constants (GHz): 3.406, 0.779, 0.736

22
CS/C=C(\C)C(C)C
C 2.6637 -1.8551 -2.0982
S 2.5327 -0.3190 -1.1652
C 1.0282 -0.6371 -0.3227
C 0.1541 0.3008 0.0672
C 0.3519 1.7569 -0.2331
C -1.0610 -0.1018 0.8702
C -1.1070 0.6226 2.2148
C -2.3552 0.1361 0.0917
H 2.6299 -2.7107 -1.4270
H 3.6264 -1.8404 -2.6029
H 1.8701 -1.9292 -2.8371
H 0.8611 -1.6775 -0.0645
H 1.0141 1.8906 -1.0872
H 0.7990 2.2742 0.6178
H -0.5962 2.2489 -0.4479
H -0.9797 -1.1742 1.0639
H -1.2211 1.6978 2.0714
H -0.1957 0.4512 2.7867
H -1.9548 0.2753 2.8054
H -2.3358 -0.3807 -0.8668
H -2.5133 1.1980 -0.0977
H -3.2112 -0.2267 0.6610

N[C@H]1CN[C@]2(N)[C@H](/C(C[N+](=O)[O-])=N/O)C[C@H]12, C8H15N5O3

Rotational constants (GHz): 1.012, 0.350, 0.311

31
N[C@H]1CN[C@]2(N)[C@H](/C(C[N+](=O)[O-])=N/O)C[C@H]12
N 3.8165 0.1888 -0.8311
C 2.5936 0.0514 -0.0543
C 1.9198 1.4224 0.0986
N 0.4918 1.1050 0.1796
C 0.2429 0.1037 -0.8466
N 0.0382 0.6954 -2.1479
C -0.6688 -1.0626 -0.3497
C -1.9045 -0.7945 0.4300
C -1.8840 -0.0120 1.7063
N -2.4831 1.3532 1.5126
O -2.4285 1.8501 0.3965
O -2.9437 1.8933 2.4995
N -2.9984 -1.2578 -0.0523
O -4.0921 -0.8967 0.7430
C 0.5937 -1.6817 0.2963
C 1.4659 -0.8118 -0.6474
H 3.5977 0.5147 -1.7647
H 4.2842 -0.7027 -0.9265
H 2.8719 -0.3419 0.9249
H 2.2467 1.9559 0.9883
H 2.1660 2.0270 -0.7808
H -0.0960 1.9183 0.0489
H -0.0697 -0.0231 -2.8530
H -0.8189 1.2380 -2.1477
H -0.9541 -1.6552 -1.2196
H -2.4719 -0.4786 2.4888
H -0.8652 0.1801 2.0288
H -4.8297 -1.2933 0.2746
H 0.6918 -2.7614 0.2184
H 0.7213 -1.3771 1.3341
H 1.7668 -1.3468 -1.5475

N[C@H]1CN[C@@]2(N)[C@H](/C(C[N+](=O)[O-])=N\O)C[C@H]12, C8H15N5O3

Rotational constants (GHz): 0.888, 0.358, 0.286

31
N[C@H]1CN[C@@]2(N)[C@H](/C(C[N+](=O)[O-])=N\O)C[C@H]12
N -1.2481 0.1530 3.6383
C -0.6864 0.6225 2.3843
C 0.8151 1.0437 2.5965
N 1.5887 0.6989 1.3559
C 0.5482 0.4235 0.3913
N -0.0407 1.6016 -0.2491
C 0.3834 -0.7267 -0.6584
C 0.5428 -0.3851 -2.1008
C -0.6107 -0.4519 -3.0425
N -1.2200 -1.8236 -3.0699
O -0.5143 -2.7643 -2.7456
O -2.3792 -1.8992 -3.4399
N 1.6226 0.0570 -2.6272
O 2.6281 0.1824 -1.6584
C -1.0566 -0.9289 -0.0591
C -0.4474 -0.3378 1.2342
H -0.7860 -0.7014 3.9264
H -2.2285 -0.0663 3.5250
H -1.2819 1.4784 2.0636
H 1.2090 0.4762 3.4405
H 0.8905 2.1019 2.8484
H 2.1867 1.4617 1.0695
H -0.1468 2.3561 0.4174
H 0.5987 1.9325 -0.9636
H 1.0305 -1.5626 -0.3970
H -1.4148 0.2217 -2.7601
H -0.2906 -0.2442 -4.0600
H 3.3832 0.4600 -2.1826
H -1.4296 -1.9475 -0.0105
H -1.7818 -0.2711 -0.5299
H 0.1357 -1.1606 1.6634

C[C@H](Oc1cc2cccnc2cc1C(F)F)[P@@](C)CCl, C14H15ClF2NOP

Rotational constants (GHz): 0.358, 0.225, 0.160

35
C[C@H](Oc1cc2cccnc2cc1C(F)F)[P@@](C)CCl
C -2.8060 -0.2576 2.2805
C -1.5018 0.3187 1.7603
O -0.8884 -0.7024 0.9632
C -0.3463 -0.4256 -0.2526
C -0.3375 0.7906 -0.8848
C 0.2668 0.9151 -2.1613
C 0.3249 2.1479 -2.8501
C 0.9277 2.1931 -4.0782
C 1.4734 1.0068 -4.6178
N 1.4441 -0.1584 -4.0109
C 0.8482 -0.2108 -2.7883
C 0.8232 -1.4547 -2.1112
C 0.2516 -1.5611 -0.8753
C 0.2492 -2.8578 -0.1231
F 0.6328 -3.8814 -0.9228
F 1.1529 -2.8019 0.9012
P -0.4284 0.8678 3.1816
C 0.2132 -0.7614 3.7342
C 1.0729 1.4078 2.2563
Cl 0.8167 3.0263 1.5424
H -3.3158 0.4715 2.9078
H -2.6209 -1.1547 2.8698
H -3.4549 -0.5229 1.4477
H -1.7146 1.2002 1.1563
H -0.7512 1.6770 -0.4303
H -0.1010 3.0340 -2.3983
H 0.9960 3.1154 -4.6365
H 1.9533 1.0303 -5.5884
H 1.2696 -2.3119 -2.5924
H -0.7174 -3.1038 0.3097
H -0.5907 -1.3241 4.2066
H 0.9805 -0.5901 4.4885
H 0.6272 -1.3469 2.9151
H 1.3465 0.7307 1.4495
H 1.9042 1.4940 2.9517